Interaction energies (computed, isolated molecules, molecules kept rigid in the shapes that they have in contact, zero with the same shapes far apart, from a machine-learned potential, ±0.4 kJ/mol):

C/C=C/CN and C=O, N···C

| distance (Å) | energy (kJ/mol) |
| --- | --- |
| 2.42 | -8.7 |
| 2.62 | -15.9 |
| 2.82 | -17.7 |
| 3.02 | -16.7 |
| 3.22 | -14.7 |
| 3.52 | -11.4 |
| 3.82 | -8.6 |
| 4.32 | -5.4 |
| 4.82 | -3.5 |
| 5.82 | -1.5 |
| 6.82 | -0.8 |
| 8.82 | -0.3 |

CC#N and Oc1ccccc1, N···H

| distance (Å) | energy (kJ/mol) |
| --- | --- |
| 1.58 | -12.5 |
| 1.78 | -26.7 |
| 1.98 | -29.9 |
| 2.18 | -28.3 |
| 2.38 | -25.1 |
| 2.68 | -19.8 |
| 2.98 | -15.3 |
| 3.48 | -10.1 |
| 3.98 | -6.9 |
| 4.98 | -3.6 |
| 5.98 | -2.1 |
| 7.98 | -1.0 |

Clc1ccccc1 and C1=CCC=C1, Cl···C

| distance (Å) | energy (kJ/mol) |
| --- | --- |
| 3.17 | -6.8 |
| 3.37 | -14.6 |
| 3.57 | -16.4 |
| 3.77 | -15.5 |
| 3.97 | -13.5 |
| 4.27 | -10.1 |
| 4.57 | -7.3 |
| 5.07 | -4.0 |
| 5.57 | -2.1 |
| 6.57 | -0.7 |
| 7.57 | -0.2 |
| 9.57 | 0.0 |

CN(C)C and COC=O, N···C

| distance (Å) | energy (kJ/mol) |
| --- | --- |
| 2.59 | -6.8 |
| 2.79 | -14.8 |
| 2.99 | -16.7 |
| 3.19 | -15.7 |
| 3.39 | -13.7 |
| 3.69 | -10.4 |
| 3.99 | -7.6 |
| 4.49 | -4.5 |
| 4.99 | -2.7 |
| 5.99 | -1.1 |
| 6.99 | -0.5 |
| 8.99 | -0.2 |